Bonds broken and formed, computed (isolated molecules, 298.15 K, bond dissociation enthalpies in kcal/mol, ±0.5 kcal/mol):

C=CCC(=O)NCBr + chlorine, ClCl -> vinyl chloride, C=CCl + O=C(CCl)NCBr; broken C-C in C=CCC(=O)NCBr 95.0, Cl-Cl in chlorine, ClCl 57.8; formed C-Cl in vinyl chloride, C=CCl 94.6, C-Cl in O=C(CCl)NCBr 79.3; ΔH 152.8 - 173.9 = -21.1 kcal/mol